**Enthalpies of isomers of C15H15NO3 (calculated, isolated molecules, 298.15 K, ±0.013 eV)**

isomer                                       relative enthalpy (eV)
O=C(c1cccc2nocc12)[C@H]1C[C@H]2COC[C@H]2C1   0.029
O=C(c1cccc2nocc12)C1C[C@@H]2COC[C@H]2C1      0.470
O=C(c1cccc2nocc12)[C@@H]1C[C@H]2COC[C@H]2C1  0.000